## Computed electron affinities of radicals (isolated molecules, 298.15 K, machine-learned potential, ±2 kJ/mol)

radical: anion | electron affinity (kJ/mol)
[O]C(=O)CCC(=S)OCC1CC1: O=C([O-])CCC(=S)OCC1CC1 | 357.4
O=C(O)[CH]CC(=S)OCC1CC1: O=C(O)[CH-]CC(=S)OCC1CC1 | 203.2
[O]C(=O)COC(=S)CS: O=C([O-])COC(=S)CS | 409.9
O=C(O)[CH]OC(=S)CS: O=C(O)[CH-]OC(=S)CS | 234.3
O=C(O)COC(=S)C[S]: O=C(O)COC(=S)C[S-] | 314.1